Proton affinities of Fc1cccc(OCC(F)(F)F)c1 (calculated, gas phase, 298.15 K, ±2 kJ/mol):

ion formed                 atom  proton affinity (kJ/mol)
Fc1cccc([OH+]CC(F)(F)F)c1  O     727.8